# Tautomeric equilibria (calculated, gas phase, 298.15 K, ±0.6 kcal/mol)

{"tautomer_a": "CS(=O)(=O)C1CCC(CC#N)C1=O", "tautomer_b": "CS(=O)(=O)C1=C(O)C(CC#N)CC1", "delta_h_a_to_b_kcal_per_mol": 3.6, "delta_g_a_to_b_kcal_per_mol": 3.8, "b_at_equilibrium": "<1"}
{"tautomer_a": "CS(=O)(=O)C1CCC(CC#N)C1=O", "tautomer_b": "CS(=O)(=O)C1CCC(CC#N)=C1O", "delta_h_a_to_b_kcal_per_mol": 6.4, "delta_g_a_to_b_kcal_per_mol": 6.1, "b_at_equilibrium": "<1"}
{"tautomer_a": "O=CC1CCC(Br)CC1", "tautomer_b": "OC=C1CCC(Br)CC1", "delta_h_a_to_b_kcal_per_mol": 7.7, "delta_g_a_to_b_kcal_per_mol": 7.5, "b_at_equilibrium": "<1"}
{"tautomer_a": "CC(=O)OCC=Cc1cccc(O)c1", "tautomer_b": "C=C(O)OCC=CC1=CC=CC(=O)C1", "delta_h_a_to_b_kcal_per_mol": 41.2, "delta_g_a_to_b_kcal_per_mol": 41.2, "b_at_equilibrium": "<1"}
{"tautomer_a": "CC(=O)OCC=Cc1cccc(O)c1", "tautomer_b": "C=C(O)OCC=Cc1cccc(O)c1", "delta_h_a_to_b_kcal_per_mol": 26.2, "delta_g_a_to_b_kcal_per_mol": 26.7, "b_at_equilibrium": "<1"}
{"tautomer_a": "CC(=O)OCC=Cc1cccc(O)c1", "tautomer_b": "CC(=O)OCC=CC1=CC=CC(=O)C1", "delta_h_a_to_b_kcal_per_mol": 15.2, "delta_g_a_to_b_kcal_per_mol": 14.8, "b_at_equilibrium": "<1"}